Calculated electron affinities of radicals (gas phase, 298.15 K, ±0.02 eV)

radical,anion,electron affinity (eV)
COC1=NC(C)=C[N]1,COc1nc(C)c[n-]1,2.104
COc1nc([O])c[nH]1,COc1nc([O-])c[nH]1,1.438
COC1=NC(O)=C[N]1,COc1nc(O)c[n-]1,1.946